Conformers of CN(C)C1=C[C@@H](C(N)=O)C1, computed (gas phase, atoms numbered as in the SMILES, hydrogens last, ±0.004 eV):

conformer: shape | ΔE (eV)
1: C1-N2-C4-C5 -12°; C5-C6-C7-N8 20°; C6-C7-N8-H19 -7° | 0.000
2: C1-N2-C4-C5 152°; C5-C6-C7-N8 19°; C6-C7-N8-H19 173° | 0.006
3: C1-N2-C4-C5 -13°; C5-C6-C7-N8 -90°; C6-C7-N8-H19 10° | 0.049